Bond strengths (computed, gas phase, 298.15 K, from a machine-learned potential, ±0.4 kcal/mol)

N#CCC(Cl)CO

bond	radicals formed	bond dissociation enthalpy (kcal/mol)
C-C	[CH2]C#N + OC[CH]Cl	81.9
C-Cl	N#CC[CH]CO + [Cl]	85.9
C-C	N#CC[CH]Cl + [CH2]O	87.6
C-H	N#C[CH]C(Cl)CO + [H]	94.0
C-O	[CH2]C(Cl)CC#N + [OH]	95.4
C-H	N#CCC(Cl)[CH]O + [H]	95.8
C-H	N#CC[C](Cl)CO + [H]	99.0
O-H	N#CCC(Cl)C[O] + [H]	106.9
C-C	[C]#N + [CH2]C(Cl)CO	118.8

N#CCC(Cl)Cl

bond	radicals formed	bond dissociation enthalpy (kcal/mol)
C-C	[CH2]C#N + Cl[CH]Cl	77.3
C-Cl	N#CC[CH]Cl + [Cl]	78.5
C-H	N#C[CH]C(Cl)Cl + [H]	94.3
C-H	N#CC[C](Cl)Cl + [H]	95.6
C-C	[C]#N + [CH2]C(Cl)Cl	117.7

NCCC(Cl)CN

bond	radicals formed	bond dissociation enthalpy (kcal/mol)
C-C	NCC[CH]Cl + [CH2]N	82.2
C-C	[CH2]N + [CH2]C(Cl)CN	82.7
C-N	[NH2] + [CH2]CC(Cl)CN	86.4
C-N	[CH2]C(Cl)CCN + [NH2]	86.6
C-Cl	NC[CH]CCN + [Cl]	87.2
C-C	[CH2]CN + NC[CH]Cl	89.8
C-H	N[CH]C(Cl)CCN + [H]	90.2
C-H	N[CH]CC(Cl)CN + [H]	93.1
C-H	NCC[C](Cl)CN + [H]	95.6
C-H	NC[CH]C(Cl)CN + [H]	98.7
N-H	[NH]CCC(Cl)CN + [H]	99.6
N-H	[NH]CC(Cl)CCN + [H]	100.5

O=C(O)CC(Cl)Cl

bond	radicals formed	bond dissociation enthalpy (kcal/mol)
C-Cl	O=C(O)C[CH]Cl + [Cl]	78.9
C-C	[CH2]C(=O)O + Cl[CH]Cl	82.2
C-C	O=[C]O + [CH2]C(Cl)Cl	91.8
C-H	O=C(O)C[C](Cl)Cl + [H]	95.7
C-H	O=C(O)[CH]C(Cl)Cl + [H]	95.8
C-O	O=[C]CC(Cl)Cl + [OH]	110.1
O-H	[O]C(=O)CC(Cl)Cl + [H]	111.3